Computed enthalpies of isomers of C8H12O2S (isolated molecules, 298.15 K, ±0.2 kcal/mol)

isomer: enthalpy above the lowest of these (kcal/mol)
CS(=O)(=O)[C@H]1C=C[C@@H](C)C=C1: 0.0
CS(=O)(=O)[C@H]1C=C[C@H](C)C=C1: 0.0